## Geometry and vibrations, computed (gas phase, Å, at the energy minimum)

### FN1CCO[C@@H](Cl)C1, C4H7ClFNO

Harmonic vibrations (cm^-1): 123, 157, 274, 325, 356, 391, 455, 482, 545, 653, 742, 836, 882, 938, 968, 1002, 1048, 1092, 1135, 1163, 1210, 1241, 1292, 1302, 1314, 1360, 1375, 1394, 1420, 1494, 1506, 1517, 3010, 3016, 3066, 3122, 3140, 3146, 3148
Zero-point energy: 309 kJ/mol
Entropy at 298.15 K (vibrations below 60 cm^-1 counted as 60): 351.4 J/(mol K)
Rotational constants (GHz): 2.714, 1.343, 1.083

15
FN1CCO[C@@H](Cl)C1
O 1.23 -0.45 -0.85
H -1.40 -0.05 -1.28
N -0.91 0.46 0.70
F -2.29 0.28 1.02
H -0.86 -1.62 0.41
Cl 2.14 0.19 1.55
C -0.88 0.73 -0.72
H 1.09 1.59 -0.59
H 1.54 -1.84 0.54
C 0.58 0.79 -1.12
H -0.36 -1.04 2.03
H -1.36 1.69 -0.91
C -0.32 -0.84 0.96
H 0.68 0.95 -2.19
C 1.12 -0.84 0.47

### NC(=O)[C@@H]1CCN(Cl)C1, C5H9ClN2O

Harmonic vibrations (cm^-1): 44, 89, 134, 227, 278, 302, 342, 356, 421, 475, 548, 655, 704, 762, 778, 840, 868, 932, 974, 1000, 1014, 1060, 1108, 1130, 1152, 1192, 1232, 1263, 1294, 1316, 1336, 1356, 1366, 1397, 1502, 1511, 1530, 1622, 1763, 3011, 3014, 3086, 3122, 3124, 3130, 3142, 3557, 3717
Zero-point energy: 387 kJ/mol
Entropy at 298.15 K (vibrations below 60 cm^-1 counted as 60): 390.2 J/(mol K)
Rotational constants (GHz): 3.010, 0.822, 0.745

18
NC(=O)[C@@H]1CCN(Cl)C1
C -0.09 -0.90 -0.44
H -0.20 -1.97 -0.57
H -1.24 1.40 1.72
H 2.03 -0.46 -0.01
H -1.86 0.40 -0.37
C -0.74 0.46 1.49
H 0.61 1.40 -2.78
Cl 1.64 1.19 2.39
H 0.70 1.47 -1.03
H -2.02 -1.05 0.61
H -0.74 -0.17 2.39
H 1.16 -1.32 1.29
C 0.07 -0.32 -1.83
C 1.07 -0.57 0.50
O -0.19 -0.97 -2.83
N 0.64 0.72 1.05
N 0.49 0.97 -1.88
C -1.33 -0.28 0.29

### FC(F)[C@@H]1C[C@@H](Cl)[C@@H](F)C1, C6H8ClF3

Harmonic vibrations (cm^-1): 48, 82, 133, 190, 202, 221, 286, 351, 405, 485, 535, 639, 673, 721, 816, 858, 891, 948, 959, 990, 1007, 1050, 1086, 1128, 1141, 1160, 1202, 1220, 1274, 1299, 1300, 1322, 1347, 1355, 1383, 1390, 1409, 1425, 1482, 1500, 3080, 3082, 3092, 3101, 3104, 3118, 3139, 3145
Zero-point energy: 364 kJ/mol
Entropy at 298.15 K (vibrations below 60 cm^-1 counted as 60): 404.3 J/(mol K)
Rotational constants (GHz): 2.157, 0.667, 0.571

18
FC(F)[C@@H]1C[C@@H](Cl)[C@@H](F)C1
F 2.48 -0.44 -0.05
F -2.29 0.02 0.51
H 0.30 1.89 -0.14
H -0.94 -0.00 -1.84
H -2.14 1.75 -0.44
C 1.29 -0.97 0.45
C -0.03 0.05 -1.26
F -1.72 1.88 1.50
H 1.19 0.75 1.74
C -1.62 1.19 0.33
C 0.53 0.14 1.15
C 0.38 -1.31 -0.71
Cl 1.12 -2.36 -1.93
H -0.21 -0.31 1.82
H -0.49 -1.84 -0.32
H 0.77 0.43 -1.89
H 1.55 -1.82 1.07
C -0.17 0.92 0.01